Isomers (calculated, isolated molecules, 298.15 K)

C6H9F3N2O (±0.2 kcal/mol):

| isomer | ΔH relative to the lowest isomer listed (kcal/mol) |
| --- | --- |
| O/N=C/[C@H]1CN[C@H](C(F)(F)F)C1 | 0.0 |
| O/N=C/[C@H]1CN[C@@H](C(F)(F)F)C1 | 0.8 |
| O/N=C\[C@H]1CN[C@H](C(F)(F)F)C1 | 0.9 |
| O/N=C\[C@H]1CN[C@@H](C(F)(F)F)C1 | 1.0 |

C9H20N2 (±0.2 kcal/mol):

| isomer | ΔH relative to the lowest isomer listed (kcal/mol) |
| --- | --- |
| C/N=C(\CN(C)C)C(C)(C)C | 0.0 |
| C/N=C(/CN(C)C)C(C)(C)C | 3.8 |

C9H16N2O2 (±0.6 kcal/mol):

| isomer | ΔH relative to the lowest isomer listed (kcal/mol) |
| --- | --- |
| CC(=O)NC[C@](O)(C#N)C(C)(C)C | 0.0 |
| CC(C)(C)C[C@](N)(C#N)CC(=O)O | 1.4 |
| CC(=O)N[C@](O)(C#N)CC(C)(C)C | 3.9 |
| CC(=O)OC[C@](N)(C#N)C(C)(C)C | 6.0 |
| CC(=O)C/C=C/N(C)CNC(C)=O | 19.5 |
| C=CO[C@H](/C=C/N(C)C)NC(C)=O | 41.7 |
| C=C[C@H](OC/C=C/N(C)C)C(N)=O | 44.2 |
| C=C(CO/C=C\N(C)C)NC(C)=O | 47.2 |

C6H11ClO2S (±0.5 kcal/mol):

| isomer | ΔH relative to the lowest isomer listed (kcal/mol) |
| --- | --- |
| C[C@H](CCCl)OC(=O)CS | 0.0 |
| O=C(CCCl)SCCCO | 6.7 |
| CS(=O)(=O)[C@H]1CCC[C@@H]1Cl | 9.9 |

C9H10O3 (±0.2 kcal/mol):

| isomer | ΔH relative to the lowest isomer listed (kcal/mol) |
| --- | --- |
| C#CC/C=C/C(=O)COC(C)=O | 0.0 |
| C#CC/C=C\C(=O)COC(C)=O | 1.1 |

C14H25NP2S2 (±0.3 kcal/mol):

| isomer | ΔH relative to the lowest isomer listed (kcal/mol) |
| --- | --- |
| CP(C)[C@H]1CS[C@H](C#N)C[C@H]2CCCS[C@]21P(C)C | 0.0 |
| CP(C)[C@H]1CS[C@H](C#N)C[C@@H]2CCCS[C@]21P(C)C | 1.1 |
| CP(C)[C@H]1CS[C@H](C#N)C[C@H]2CCCS[C@@]21P(C)C | 3.7 |
| CP(C)[C@H]1CS[C@H](C#N)C[C@@H]2CCCS[C@@]21P(C)C | 5.3 |

C7H8O2 (±0.19 kcal/mol):

| isomer | ΔH relative to the lowest isomer listed (kcal/mol) |
| --- | --- |
| C=C/C=C/C(=O)C(C)=O | 0.0 |
| C=C/C=C\C(=O)C(C)=O | 1.9 |

C13H14O3 (±0.3 kcal/mol):

| isomer | ΔH relative to the lowest isomer listed (kcal/mol) |
| --- | --- |
| C=CC[C@H]1C(=O)OC[C@H]1Oc1ccccc1 | 0.0 |
| C=CC[C@H]1C(=O)OC[C@@H]1Oc1ccccc1 | 0.1 |